Relaxed molecules, calculated positions (Å). Atoms in the order of the SMILES, hydrogens last

23
C9H8N2O4
O -2.167 0.658 -1.036
C -1.521 -0.086 -0.337
C -0.827 -1.333 -0.818
C 0.629 -1.010 -1.060
C 1.604 -1.265 -0.102
C 2.922 -0.918 -0.378
N 3.318 -0.344 -1.516
C 2.371 -0.098 -2.426
C 1.029 -0.404 -2.248
C -1.351 0.270 1.146
O -0.857 -0.499 1.929
C -1.877 1.641 1.521
N -1.666 1.848 2.975
O -0.604 2.341 3.314
O -2.560 1.477 3.718
H -1.311 -1.643 -1.741
H -0.917 -2.112 -0.064
H 1.346 -1.720 0.844
H 3.697 -1.110 0.352
H 2.706 0.366 -3.345
H 0.310 -0.177 -3.022
H -1.334 2.412 0.982
H -2.940 1.708 1.314

Bonds of each atom but hydrogen, with their lengths:
O1: C2 1.208
C2: O1 1.208, C3 1.506, C10 1.535
C3: C2 1.506, C4 1.511, H16 1.087, H17 1.088
C4: C3 1.511, C5 1.390, C9 1.392
C5: C4 1.390, C6 1.391, H18 1.081
C6: C5 1.391, N7 1.335, H19 1.082
N7: C6 1.335, C8 1.336
C8: N7 1.336, C9 1.388, H20 1.083
C9: C4 1.392, C8 1.388, H21 1.081
C10: C2 1.535, O11 1.204, C12 1.516
O11: C10 1.204
C12: C10 1.516, N13 1.484, H22 1.086, H23 1.085
N13: C12 1.484, O14 1.219, O15 1.220
O14: N13 1.219
O15: N13 1.220

Double bonds: O1=C2, C10=O11, N13=O14
Aromatic bonds: C4:C5, C4:C9, C5:C6, C6:N7, N7:C8, C8:C9

SMILES: O=C(Cc1ccncc1)C(=O)C[N+](=O)[O-]

18
C6H9FOS
C -2.326 -0.475 2.535
S -1.770 -0.551 0.823
C -0.593 0.741 0.844
C 0.457 0.810 0.019
C 0.791 -0.222 -1.018
C 0.086 0.137 -2.308
O 0.654 0.330 -3.355
C 2.280 -0.357 -1.246
F 2.885 -0.771 -0.068
H -3.139 -1.189 2.632
H -1.523 -0.745 3.214
H -2.700 0.520 2.767
H -0.782 1.535 1.557
H 1.098 1.683 0.069
H 0.378 -1.184 -0.688
H -1.011 0.233 -2.225
H 2.721 0.597 -1.533
H 2.496 -1.092 -2.017

Bonds of each atom but hydrogen, with their lengths:
C1: S2 1.802, H10 1.086, H11 1.086, H12 1.088
S2: C1 1.802, C3 1.748
C3: S2 1.748, C4 1.337, H13 1.084
C4: C3 1.337, C5 1.501, H14 1.084
C5: C4 1.501, C6 1.513, C8 1.512, H15 1.098
C6: C5 1.513, O7 1.207, H16 1.104
O7: C6 1.207
C8: C5 1.512, F9 1.387, H17 1.089, H18 1.087
F9: C8 1.387

Double bonds: C3=C4, C6=O7

SMILES: CS/C=C\[C@@H](C=O)CF

13
C5H5FO2
O 1.304 1.683 0.955
C 1.202 1.667 -0.239
O 1.799 2.566 -1.048
C 0.414 0.678 -1.066
C -0.260 -0.333 -0.267
C -0.829 -1.176 0.376
C -1.506 -2.182 1.187
F -2.191 -3.078 0.383
H 2.284 3.171 -0.472
H 1.104 0.218 -1.776
H -0.303 1.245 -1.663
H -0.788 -2.746 1.778
H -2.229 -1.712 1.852

Bonds of each atom but hydrogen, with their lengths:
O1: C2 1.198
C2: O1 1.198, O3 1.349, C4 1.511
O3: C2 1.349, H9 0.966
C4: C2 1.511, C5 1.454, H10 1.092, H11 1.092
C5: C4 1.454, C6 1.203
C6: C5 1.203, C7 1.459
C7: C6 1.459, F8 1.385, H12 1.088, H13 1.089
F8: C7 1.385

Double bond: O1=C2
Triple bond: C5#C6

SMILES: O=C(O)CC#CCF

22
C8H12F2
C -0.589 1.529 -0.690
C -0.166 0.910 0.638
C 0.171 2.015 1.636
C -1.294 0.046 1.193
C 1.104 0.059 0.440
C 0.927 -1.053 -0.491
C 0.740 -1.966 -1.254
C 0.575 -3.070 -2.191
F 0.198 -4.199 -1.537
F -0.400 -2.789 -3.092
H -1.470 2.156 -0.547
H 0.207 2.153 -1.099
H -0.833 0.760 -1.423
H -0.699 2.649 1.806
H 0.980 2.645 1.263
H 0.477 1.597 2.596
H -1.004 -0.412 2.141
H -2.180 0.655 1.371
H -1.561 -0.750 0.499
H 1.422 -0.344 1.404
H 1.911 0.698 0.076
H 1.486 -3.293 -2.742

Bonds of each atom but hydrogen, with their lengths:
C1: C2 1.525, H11 1.091, H12 1.091, H13 1.090
C2: C1 1.525, C3 1.527, C4 1.525, C5 1.542
C3: C2 1.527, H14 1.090, H15 1.091, H16 1.091
C4: C2 1.525, H17 1.092, H18 1.090, H19 1.089
C5: C2 1.542, C6 1.461, H20 1.092, H21 1.092
C6: C5 1.461, C7 1.204
C7: C6 1.204, C8 1.457
C8: C7 1.457, F9 1.358, F10 1.357, H22 1.088
F9: C8 1.358
F10: C8 1.357

Triple bond: C6#C7

SMILES: CC(C)(C)CC#CC(F)F